Conformers, computed (gas phase, atoms numbered as in the SMILES, hydrogens last, ±0.4 kJ/mol):

N#Cc1cn[nH]c1NC(=O)[C@@]1(CCO)C[C@@H](OC(F)(F)F)[C@H](Cl)N1:

conformer: shape | relative energy (kJ/mol)
1: N6-C7-N8-C9 5°; C7-N8-C9-O10 -4°; N8-C9-C11-C12 137°; C9-C11-C12-C13 -65°; C11-C12-C13-O14 -66°; hydrogen bond N6-H···O10 2.10 Å; hydrogen bond N8-H···N24 2.11 Å; hydrogen bond N24-H···O14 2.05 Å | 0.00
2: N6-C7-N8-C9 -32°; C7-N8-C9-O10 15°; N8-C9-C11-C12 95°; C9-C11-C12-C13 -53°; C11-C12-C13-O14 -56°; hydrogen bond N24-H···O14 2.08 Å | 4.46
3: N6-C7-N8-C9 0°; C7-N8-C9-O10 0°; N8-C9-C11-C12 116°; C9-C11-C12-C13 171°; C11-C12-C13-O14 65°; hydrogen bond N6-H···O10 2.08 Å; hydrogen bond N8-H···N24 2.06 Å; hydrogen bond N24-H···O14 2.07 Å | 27.62
4: N6-C7-N8-C9 -2°; C7-N8-C9-O10 2°; N8-C9-C11-C12 -63°; C9-C11-C12-C13 -64°; C11-C12-C13-O14 -76°; hydrogen bond N6-H···O10 2.11 Å; hydrogen bond O14-H···N24 2.07 Å; hydrogen bond N24-H···O10 2.05 Å | 30.21

N#Cc1cn[nH]c1NC(=O)[C@@]1(CCO)C[C@H](OC(F)(F)F)[C@@H](Cl)N1:

1: N6-C7-N8-C9 4°; C7-N8-C9-O10 -4°; N8-C9-C11-C12 102°; C9-C11-C12-C13 179°; C11-C12-C13-O14 71°; hydrogen bond N6-H···O10 2.08 Å; hydrogen bond N8-H···N24 2.12 Å; hydrogen bond N24-H···O14 2.00 Å | 0.00
2: N6-C7-N8-C9 5°; C7-N8-C9-O10 -3°; N8-C9-C11-C12 -64°; C9-C11-C12-C13 98°; C11-C12-C13-O14 -58°; hydrogen bond N6-H···O10 2.13 Å; hydrogen bond N8-H···O14 1.75 Å | 3.30
3: N6-C7-N8-C9 -1°; C7-N8-C9-O10 -3°; N8-C9-C11-C12 58°; C9-C11-C12-C13 -102°; C11-C12-C13-O14 54°; hydrogen bond N6-H···O10 2.14 Å; hydrogen bond N8-H···O14 1.77 Å | 6.15
4: N6-C7-N8-C9 3°; C7-N8-C9-O10 -3°; N8-C9-C11-C12 120°; C9-C11-C12-C13 -62°; C11-C12-C13-O14 178°; hydrogen bond N6-H···O10 2.09 Å; hydrogen bond N8-H···N24 2.12 Å | 14.09
5: N6-C7-N8-C9 4°; C7-N8-C9-O10 -3°; N8-C9-C11-C12 100°; C9-C11-C12-C13 53°; C11-C12-C13-O14 175°; hydrogen bond N6-H···O10 2.09 Å; hydrogen bond N8-H···N24 2.12 Å | 15.46

N#Cc1cn[nH]c1NC(=O)[C@@]1(CCO)C[C@H](OC(F)(F)F)[C@H](Cl)N1:

1: N6-C7-N8-C9 -26°; C7-N8-C9-O10 14°; N8-C9-C11-C12 76°; C9-C11-C12-C13 -52°; C11-C12-C13-O14 -50°; hydrogen bond N6-H···O10 2.22 Å; hydrogen bond N8-H···O14 1.98 Å; hydrogen bond N24-H···O14 2.14 Å | 0.00
2: N6-C7-N8-C9 0°; C7-N8-C9-O10 1°; N8-C9-C11-C12 118°; C9-C11-C12-C13 177°; C11-C12-C13-O14 174°; hydrogen bond N6-H···O10 2.09 Å; hydrogen bond N8-H···N24 2.10 Å | 21.82
3: N6-C7-N8-C9 8°; C7-N8-C9-O10 -10°; N8-C9-C11-C12 -56°; C9-C11-C12-C13 -61°; C11-C12-C13-O14 66°; hydrogen bond N6-H···O10 2.09 Å; hydrogen bond N24-H···O10 2.10 Å | 24.94
4: N6-C7-N8-C9 1°; C7-N8-C9-O10 1°; N8-C9-C11-C12 116°; C9-C11-C12-C13 -62°; C11-C12-C13-O14 -176°; hydrogen bond N6-H···O10 2.08 Å; hydrogen bond N8-H···N24 2.09 Å | 29.00
5: N6-C7-N8-C9 -2°; C7-N8-C9-O10 1°; N8-C9-C11-C12 -53°; C9-C11-C12-C13 -62°; C11-C12-C13-O14 -76°; hydrogen bond N6-H···O10 2.11 Å; hydrogen bond O14-H···N24 2.07 Å; hydrogen bond N24-H···O10 2.05 Å | 29.71

N#Cc1cn[nH]c1OC(F)(F)F:

1: N6-C7-O8-C9 -180°; C7-O8-C9-F10 180° | 0.00
2: N6-C7-O8-C9 0°; C7-O8-C9-F10 60° | 2.18

14
N#Cc1cn[nH]c1OC(F)(F)F conformer 1, 0.00 kJ/mol
N 2.8487 -0.7981 -0.5498
C 1.9073 -0.1820 -0.2761
C 0.7860 0.6136 0.0653
C 0.8134 1.9889 0.4244
N -0.3872 2.4601 0.6911
N -1.2098 1.4028 0.5112
C -0.5572 0.2929 0.1408
O -1.3235 -0.8074 -0.0582
C -0.7229 -1.9789 -0.4304
F -1.6830 -2.8679 -0.5463
F 0.1455 -2.3878 0.4784
F -0.0976 -1.8558 -1.5884
H 1.6797 2.6233 0.4873
H -2.1995 1.4965 0.6509

14
N#Cc1cn[nH]c1OC(F)(F)F conformer 2, 2.18 kJ/mol
N 0.9637 -2.9940 -1.8487
C 0.9773 -2.0985 -1.1144
C 1.0064 -1.0080 -0.2108
C 2.0178 -0.6323 0.7068
N 1.6892 0.4501 1.3854
N 0.4628 0.7918 0.9190
C 0.0299 -0.0542 -0.0285
O -1.1528 0.0062 -0.6921
C -2.0182 1.0108 -0.3970
F -1.4826 2.2065 -0.6346
F -2.3775 0.9899 0.8852
F -3.0767 0.8522 -1.1473
H 2.9607 -1.1196 0.8811
H 0.0001 1.5990 1.2957

N#Cc1cnc(/C=C/O)nn1:

1: N5-C6-C7-C8 0°; C7-C8-O9-H15 0° | 0.00
2: N5-C6-C7-C8 -179°; C7-C8-O9-H15 0° | 1.44
3: N5-C6-C7-C8 180°; C7-C8-O9-H15 180° | 3.60

15
N#Cc1cnc(/C=C/O)nn1 conformer 1, 0.00 kJ/mol
N 2.9921 -1.7906 -3.4441
C 2.3260 -1.4537 -2.5597
C 1.4749 -0.9819 -1.5057
C 0.6215 0.1095 -1.7020
N -0.1545 0.5336 -0.7294
C -0.0566 -0.1488 0.4296
C -0.8711 0.2466 1.5590
C -1.7234 1.2792 1.4898
O -2.5105 1.7118 2.4882
N 0.7572 -1.2007 0.6442
N 1.5325 -1.6216 -0.3367
H 0.5810 0.6247 -2.6529
H -0.7521 -0.3362 2.4621
H -1.8433 1.8624 0.5894
H -2.3737 1.1657 3.2680

15
N#Cc1cnc(/C=C/O)nn1 conformer 2, 1.44 kJ/mol
N 0.8247 3.9784 2.6946
C 0.6305 3.0309 2.0595
C 0.3869 1.8986 1.2133
C 0.2349 2.0472 -0.1649
N 0.0100 0.9976 -0.9320
C -0.0557 -0.1832 -0.2904
C -0.3011 -1.3594 -1.1004
C -0.3976 -2.5872 -0.5680
O -0.6236 -3.7184 -1.2547
N 0.0893 -0.3510 1.0414
N 0.3115 0.6976 1.7995
H 0.2964 3.0202 -0.6344
H -0.4050 -1.1921 -2.1639
H -0.2976 -2.7607 0.4927
H -0.7037 -3.5185 -2.1923

15
N#Cc1cnc(/C=C/O)nn1 conformer 3, 3.60 kJ/mol
N 3.4632 2.7047 2.1084
C 2.6330 2.0587 1.6260
C 1.5804 1.2429 1.0938
C 0.6646 0.6084 1.9326
N -0.2980 -0.1414 1.4314
C -0.3183 -0.2354 0.0891
C -1.3608 -1.0506 -0.4991
C -1.4751 -1.2035 -1.8247
O -2.4531 -1.9683 -2.3489
N 0.5570 0.3714 -0.7421
N 1.5134 1.1154 -0.2373
H 0.7222 0.7156 3.0079
H -2.0490 -1.5342 0.1774
H -0.7912 -0.7208 -2.5098
H -2.3884 -1.9628 -3.3050

N#Cc1cnc(/C=N/c2ccccc2C(=O)c2ccnnc2)s1:

1: N5-C6-C7-N8 -180°; C7-N8-C9-C10 -40°; C13-C14-C15-O16 -39°; C14-C15-C17-C18 154° | 0.00
2: N5-C6-C7-N8 179°; C7-N8-C9-C10 -39°; C13-C14-C15-O16 40°; C14-C15-C17-C18 -158° | 1.45
3: N5-C6-C7-N8 -178°; C7-N8-C9-C10 -127°; C13-C14-C15-O16 38°; C14-C15-C17-C18 -153° | 3.35
4: N5-C6-C7-N8 178°; C7-N8-C9-C10 128°; C13-C14-C15-O16 137°; C14-C15-C17-C18 157° | 13.14